## Calculated vibrations (gas phase, harmonic)

### C=CC(C=C)O/C=C/COC, C9H14O2

Harmonic vibrations (cm^-1): 34, 44, 82, 94, 106, 128, 153, 219, 230, 258, 311, 342, 362, 390, 439, 502, 585, 641, 665, 707, 815, 901, 942, 948, 951, 963, 970, 994, 1015, 1016, 1032, 1116, 1134, 1162, 1168, 1185, 1208, 1238, 1292, 1303, 1313, 1323, 1325, 1366, 1376, 1404, 1449, 1459, 1476, 1495, 1499, 1519, 1689, 1694, 1707, 2987, 2995, 3014, 3060, 3092, 3139, 3141, 3159, 3166, 3173, 3182, 3208, 3237, 3258
Zero-point energy: 5.799 eV
Entropy at 298.15 K (vibrations below 60 cm^-1 counted as 60): 469.5 J/(mol K)
Rotational constants (GHz): 2.030, 0.535, 0.464

### C[P@](Cc1nnsn1)CN(C[C@@H]1CC[C@H](CC(F)(F)F)C1)C(F)F, C13H20F5N4PS

Harmonic vibrations (cm^-1): 15, 21, 29, 35, 38, 49, 55, 68, 73, 88, 90, 109, 121, 143, 166, 184, 194, 211, 221, 247, 265, 285, 318, 324, 349, 365, 378, 406, 436, 441, 520, 525, 544, 550, 551, 606, 611, 636, 658, 670, 709, 722, 738, 741, 772, 795, 801, 843, 849, 856, 864, 874, 884, 895, 910, 912, 926, 929, 989, 1010, 1012, 1021, 1025, 1060, 1101, 1106, 1115, 1125, 1134, 1156, 1164, 1188, 1195, 1221, 1223, 1233, 1238, 1266, 1280, 1289, 1296, 1305, 1311, 1324, 1326, 1329, 1343, 1345, 1356, 1381, 1384, 1388, 1398, 1426, 1433, 1443, 1454, 1470, 1474, 1475, 1480, 1491, 1496, 1500, 1502, 1519, 2980, 2989, 3007, 3026, 3029, 3040, 3043, 3053, 3053, 3057, 3059, 3088, 3097, 3107, 3110, 3113, 3114, 3118, 3129, 3152
Zero-point energy: 9.285 eV
Entropy at 298.15 K (vibrations below 60 cm^-1 counted as 60): 711.5 J/(mol K)
Rotational constants (GHz): 0.309, 0.096, 0.095

### C[P@](Cc1nnsn1)CN(C[C@@H]1CC[C@@H](CC(F)(F)F)C1)C(F)F, C13H20F5N4PS

Harmonic vibrations (cm^-1): 1, 16, 27, 31, 35, 45, 60, 65, 74, 80, 84, 110, 118, 138, 165, 184, 207, 225, 244, 258, 268, 284, 306, 316, 342, 363, 375, 386, 431, 472, 525, 530, 544, 550, 561, 609, 628, 654, 663, 669, 685, 711, 732, 758, 779, 800, 809, 838, 840, 861, 869, 876, 877, 898, 917, 922, 928, 938, 951, 1001, 1015, 1021, 1022, 1048, 1073, 1104, 1108, 1113, 1130, 1134, 1158, 1174, 1194, 1215, 1229, 1234, 1243, 1252, 1276, 1287, 1290, 1302, 1311, 1316, 1329, 1334, 1339, 1341, 1357, 1363, 1372, 1377, 1397, 1428, 1435, 1448, 1451, 1472, 1473, 1479, 1486, 1492, 1498, 1502, 1508, 1518, 2992, 2995, 3025, 3028, 3031, 3043, 3044, 3054, 3060, 3061, 3088, 3093, 3102, 3112, 3117, 3117, 3120, 3128, 3130, 3143
Zero-point energy: 9.284 eV
Entropy at 298.15 K (vibrations below 60 cm^-1 counted as 60): 710.7 J/(mol K)
Rotational constants (GHz): 0.213, 0.159, 0.104

### C=C[C@H](COC)C[C@@H](N)C=C, C9H17NO

Harmonic vibrations (cm^-1): 48, 56, 67, 94, 102, 114, 168, 209, 237, 278, 290, 303, 330, 358, 366, 414, 456, 583, 635, 665, 724, 826, 860, 906, 930, 934, 952, 960, 976, 1010, 1025, 1029, 1040, 1055, 1117, 1163, 1164, 1179, 1194, 1205, 1236, 1266, 1277, 1307, 1313, 1323, 1338, 1372, 1395, 1410, 1415, 1450, 1464, 1480, 1484, 1499, 1513, 1535, 1659, 1690, 1690, 2984, 2992, 3021, 3024, 3034, 3046, 3062, 3089, 3136, 3137, 3139, 3151, 3153, 3231, 3237, 3484, 3572
Zero-point energy: 6.796 eV
Entropy at 298.15 K (vibrations below 60 cm^-1 counted as 60): 481.0 J/(mol K)
Rotational constants (GHz): 1.281, 0.662, 0.507

### c1[nH]cc2c1CC[C@H]1CCCCC[C@@H]21, C13H19N

Harmonic vibrations (cm^-1): 56, 107, 149, 176, 236, 259, 269, 297, 342, 364, 377, 425, 457, 469, 490, 528, 598, 633, 644, 684, 693, 741, 779, 796, 822, 854, 861, 894, 919, 930, 940, 970, 994, 1008, 1030, 1071, 1081, 1088, 1099, 1126, 1139, 1143, 1182, 1192, 1200, 1220, 1222, 1247, 1255, 1290, 1298, 1310, 1328, 1334, 1354, 1365, 1374, 1379, 1381, 1394, 1397, 1402, 1414, 1416, 1483, 1485, 1488, 1492, 1494, 1499, 1502, 1510, 1562, 1616, 2985, 3010, 3012, 3013, 3017, 3021, 3022, 3024, 3028, 3056, 3058, 3061, 3068, 3068, 3070, 3074, 3258, 3261, 3698
Zero-point energy: 8.147 eV
Entropy at 298.15 K (vibrations below 60 cm^-1 counted as 60): 437.4 J/(mol K)
Rotational constants (GHz): 1.255, 0.534, 0.426